Computed positions (pm), relaxed positions (pm), forces (nN, ±0.014) and work on the way back, half of force times distance (zJ), a distorted molecule. Atoms in the order of the SMILES, hydrogens last

**O=[N+]([O-])/C=C/[C@H]1C[C@@H]1CF**

{"atoms": ["O", "N", "O", "C", "C", "C", "C", "C", "C", "F", "H", "H", "H", "H", "H", "H", "H", "H"],
 "positions": [[30.4, 71.6, -371.8], [-39.1, 155.1, -312.4], [-83.2, 255.6, -359.6], [-64.4, 130.9, -167.4], [-16.4, 20.1, -110.4], [-36.8, -10.5, 33.1], [-57.4, -153.1, 72.2], [67.8, -77.1, 104.3], [97.9, -41.9, 249.2], [-23.4, -7.5, 312.0], [-120.1, 211.0, -128.4], [44.5, -46.3, -170.5], [-98.6, 64.5, 90.1], [-48.0, -227.1, -2.5], [-123.8, -170.6, 152.2], [161.6, -103.8, 52.4], [163.9, 48.5, 255.8], [148.3, -120.0, 305.2]],
 "relaxed_positions": [[28.6, 72.9, -373.9], [-37.3, 154.6, -311.1], [-85.0, 257.3, -358.0], [-63.2, 131.7, -170.2], [-16.4, 22.8, -109.8], [-38.5, -7.8, 31.4], [-53.7, -153.1, 72.4], [70.8, -79.1, 107.4], [98.5, -39.8, 249.4], [-20.4, -11.7, 315.2], [-121.8, 210.2, -125.7], [40.9, -47.3, -169.5], [-96.8, 63.4, 88.1], [-48.5, -227.4, -5.7], [-124.3, -172.6, 151.5], [160.0, -103.3, 51.1], [160.3, 49.8, 254.2], [147.5, -120.7, 303.4]],
 "forces": [[-0.825, 0.841, 0.13], [2.27, -3.437, 1.904], [-1.176, 2.127, -1.023], [1.134, -1.356, -2.266], [-0.375, 1.052, 0.781], [-3.396, 3.875, -1.728], [1.41, 0.372, 0.152], [3.903, -2.133, 2.941], [-0.234, 2.395, -0.588], [1.112, -0.559, -0.045], [-0.983, 0.958, 1.119], [-0.229, -0.086, -0.04], [1.25, -1.409, -1.112], [-0.233, -0.962, -1.023], [-0.948, -0.349, 0.981], [-1.17, 0.197, 0.085], [-0.973, -0.988, -0.247], [-0.537, -0.539, -0.022]],
 "work": [[1.0], [4.0], [2.0], [3.0], [2.0], [10.0], [3.0], [13.0], [2.0], [3.0], [2.0], [0.0], [3.0], [2.0], [0.0], [1.0], [1.0], [0.0]]}

Sum of the work: 52 zJ. Energy above the relaxed shape: 51 zJ